Calculated proton affinities of CC(=O)N(C)Cc1ccc(C(F)(F)F)cc1 (isolated molecules, 298.15 K, ±0.03 eV)

ion formed: atom; proton affinity (eV)
CC(=[OH+])N(C)Cc1ccc(C(F)(F)F)cc1: O; 9.336